Heats of reaction, computed (isolated molecules, 298.15 K, from a machine-learned potential, ±0.02 eV):

| reaction | type | heat of reaction (eV) | Gibbs energy of reaction (eV) |
| --- | --- | --- | --- |
| CC(C)(Cl)CS = C=C(C)CS + Cl (hydrogen chloride) | loss of hydrogen chloride | 0.754 | 0.260 |
| CC(C)(Cl)CS + C (methane) = CC (ethane) + CC(Cl)CS | exchange of groups with methane | 0.266 | 0.208 |
| CC(C)(Cl)CS + ClCl (chlorine) = CC(C)(Cl)C(S)Cl + Cl (hydrogen chloride) | chlorination of a saturated carbon | -1.128 | -1.098 |